## Conformers, computed (gas phase, atoms numbered as in the SMILES, hydrogens last, from a machine-learned potential, ±0.004 eV)

### CC(=O)N/C(=C/c1cccs1)C1CC1

conformer	shape	relative energy (eV)
1	C1-C2-N4-C5 178°; C2-N4-C5-C6 -1°; C5-C6-C7-C8 -177°; N4-C5-C12-C13 -46°	0.000
2	C1-C2-N4-C5 175°; C2-N4-C5-C6 2°; C5-C6-C7-C8 -176°; N4-C5-C12-C13 -45°	0.002
3	C1-C2-N4-C5 -178°; C2-N4-C5-C6 2°; C5-C6-C7-C8 28°; N4-C5-C12-C13 -127°	0.029
4	C1-C2-N4-C5 -178°; C2-N4-C5-C6 -146°; C5-C6-C7-C8 -27°; N4-C5-C12-C13 54°	0.105
5	C1-C2-N4-C5 180°; C2-N4-C5-C6 -146°; C5-C6-C7-C8 -26°; N4-C5-C12-C13 123°	0.110

### CC(=O)N/C(=C\c1cccs1)C1CC1

conformer	shape	relative energy (eV)
1	C1-C2-N4-C5 179°; C2-N4-C5-C6 161°; C5-C6-C7-C8 -36°; N4-C5-C12-C13 -145°	0.000
2	C1-C2-N4-C5 -180°; C2-N4-C5-C6 -152°; C5-C6-C7-C8 -167°; N4-C5-C12-C13 -173°	0.009
3	C1-C2-N4-C5 -3°; C2-N4-C5-C6 -56°; C5-C6-C7-C8 -25°; N4-C5-C12-C13 82°	0.057
4	C1-C2-N4-C5 1°; C2-N4-C5-C6 148°; C5-C6-C7-C8 -24°; N4-C5-C12-C13 -131°	0.088
5	C1-C2-N4-C5 5°; C2-N4-C5-C6 -69°; C5-C6-C7-C8 -15°; N4-C5-C12-C13 -153°	0.116

### CCOC(=O)CC(C)(C)C

conformer	shape	relative energy (eV)
1	C1-C2-O3-C4 -81°; C2-O3-C4-O5 -2°; O3-C4-C6-C7 -100°; C4-C6-C7-C8 56°	0.000
2	C1-C2-O3-C4 179°; C2-O3-C4-O5 -1°; O3-C4-C6-C7 -103°; C4-C6-C7-C8 -66°	0.001
3	C1-C2-O3-C4 -177°; C2-O3-C4-O5 -2°; O3-C4-C6-C7 -100°; C4-C6-C7-C8 -67°	0.002
4	C1-C2-O3-C4 180°; C2-O3-C4-O5 0°; O3-C4-C6-C7 180°; C4-C6-C7-C8 61°	0.016
5	C1-C2-O3-C4 -83°; C2-O3-C4-O5 -1°; O3-C4-C6-C7 -179°; C4-C6-C7-C8 61°	0.020

### CN[C@H]1CS[C@H]2NCCC[C@H]12

conformer	shape	relative energy (eV)
1	C1-N2-C3-C4 63°; S5 on C6 equatorial; C3 on C11 equatorial	0.000
2	C1-N2-C3-C4 148°; S5 on C6 equatorial; C3 on C11 equatorial	0.052
3	C1-N2-C3-C4 -77°; S5 on C6 equatorial; C3 on C11 equatorial	0.077
4	C1-N2-C3-C4 147°; S5 on C6 equatorial; C3 on C11 equatorial	0.086
5	C1-N2-C3-C4 63°	0.264

### CN[C@H]1CS[C@@H]2NCCC[C@H]21

conformer	shape	relative energy (eV)
1	C1-N2-C3-C4 75°; S5 on C6 equatorial; C3 on C11 equatorial	0.000
2	C1-N2-C3-C4 73°; S5 on C6 equatorial; C3 on C11 equatorial	0.051
3	C1-N2-C3-C4 145°; S5 on C6 equatorial; C3 on C11 equatorial	0.054
4	C1-N2-C3-C4 156°; S5 on C6 equatorial; C3 on C11 equatorial	0.115
5	C1-N2-C3-C4 -64°; S5 on C6 equatorial; C3 on C11 equatorial	0.140

### CN[C@H]1CS[C@@H]2NCCC[C@@H]21

conformer	shape	relative energy (eV)
1	C1-N2-C3-C4 69°; S5 on C6 equatorial; C3 on C11 axial	0.000
2	C1-N2-C3-C4 75°; S5 on C6 axial; C3 on C11 equatorial	0.023
3	C1-N2-C3-C4 -62°; S5 on C6 equatorial; C3 on C11 axial	0.026
4	C1-N2-C3-C4 161°; S5 on C6 axial; C3 on C11 equatorial	0.038
5	C1-N2-C3-C4 -178°; S5 on C6 axial; C3 on C11 equatorial	0.047